# Computed bonds broken and formed (isolated molecules, 298.15 K, bond dissociation enthalpies in kJ/mol, machine-learned potential, ±2 kJ/mol)

C#CC(=O)CCC(=O)c1ccco1 + ammonia (N) → NCC(=O)c1ccco1 + acetylacetylene (C#CC(C)=O); broken C-C in C#CC(=O)CCC(=O)c1ccco1 330.9, N-H in ammonia (N) 448.6; formed C-N in NCC(=O)c1ccco1 335.6, C-H in acetylacetylene (C#CC(C)=O) 401.6; ΔH 779.5 - 737.2 = 42.3 kJ/mol

C#CC(=O)CCC=O + chloromethane (CCl) → methane (C) + C#CC(=O)C(Cl)CC=O; broken H-C in C#CC(=O)CCC=O 387.4, C-Cl in chloromethane (CCl) 349.7; formed H-C in methane (C) 438.0, C-Cl in C#CC(=O)C(Cl)CC=O 306.2; ΔH 737.1 - 744.2 = -7.1 kJ/mol